# Binding of pairs of molecules, calculated (isolated molecules, best geometry found, against the relaxed molecules far apart, ±0.4 kJ/mol)

pair	binding energy (kJ/mol)
OCC1C=C1 with COC=O	28.5
PCS with c1ccncc1	19.0